**Bonds broken and formed (computed, gas phase, 298.15 K, bond dissociation enthalpies in kJ/mol, ±2 kJ/mol)**

CC(=O)OCC(=O)c1ccc(C)cc1 + hydrogen chloride, Cl → Cc1ccc(C(=O)COC(=O)CCl)cc1 + hydrogen, [H][H]; broken C-H in CC(=O)OCC(=O)c1ccc(C)cc1 419, Cl-H in hydrogen chloride, Cl 431; formed C-Cl in Cc1ccc(C(=O)COC(=O)CCl)cc1 326, H-H in hydrogen, [H][H] 435; ΔH 850 - 761 = 89 kJ/mol

CC(=O)c1ccncc1 + chloromethane, CCl → methane, C + O=C(CCl)c1ccncc1; broken H-C in CC(=O)c1ccncc1 404, C-Cl in chloromethane, CCl 350; formed H-C in methane, C 438, C-Cl in O=C(CCl)c1ccncc1 313; ΔH 754 - 751 = 3 kJ/mol

CC(C)(C)C(=O)CC(F)(F)F + ammonia, N → CC(C)(C)N + O=CCC(F)(F)F; broken C-C in CC(C)(C)C(=O)CC(F)(F)F 336, N-H in ammonia, N 449; formed C-N in CC(C)(C)N 359, C-H in O=CCC(F)(F)F 377; ΔH 785 - 736 = 49 kJ/mol

CC(C)(C)CC(=O)CN + hydrogen, [H][H] → isobutane, CC(C)C + CC(=O)CN; broken C-C in CC(C)(C)CC(=O)CN 337, H-H in hydrogen, [H][H] 435; formed C-H in isobutane, CC(C)C 405, C-H in CC(=O)CN 404; ΔH 772 - 809 = -37 kJ/mol

CC(C)(C)CC(=O)O + hydrogen, [H][H] → formic acid, O=CO + neopentane, CC(C)(C)C; broken C-C in CC(C)(C)CC(=O)O 389, H-H in hydrogen, [H][H] 435; formed C-H in formic acid, O=CO 412, C-H in neopentane, CC(C)(C)C 429; ΔH 824 - 841 = -17 kJ/mol